## Computed bond lengths and angles (gas phase, atoms numbered as in the SMILES, hydrogens last)

### CO/N=C/C=C/B(O)O

bond: length (Å)
- C1-O2: 1.420
- O2-N3: 1.386
- N3=C4: 1.283
- C4-C5: 1.447
- C5=C6: 1.346
- C6-B7: 1.556
- B7-O8: 1.368
- B7-O9: 1.360
- C1-H10: 1.089
- C1-H11: 1.089
- C1-H12: 1.086
- C4-H13: 1.087
- C5-H14: 1.083
- C6-H15: 1.088
- O8-H16: 0.956
- O9-H17: 0.959

angle: value (degrees)
- C1-O2-N3: 108.6
- O2-N3-C4: 110.6
- N3-C4-C5: 119.2
- C4-C5-C6: 123.0
- C5-C6-B7: 122.3
- C6-B7-O8: 123.1
- C6-B7-O9: 118.9
- O8-B7-O9: 118.0

### CO/N=C\C=C/B(O)O

bond: length (Å)
- C1-O2: 1.419
- O2-N3: 1.391
- N3=C4: 1.287
- C4-C5: 1.455
- C5=C6: 1.349
- C6-B7: 1.562
- B7-O8: 1.368
- B7-O9: 1.362
- C1-H10: 1.089
- C1-H11: 1.089
- C1-H12: 1.086
- C4-H13: 1.079
- C5-H14: 1.081
- C6-H15: 1.087
- O8-H16: 0.957
- O9-H17: 0.960

angle: value (degrees)
- C1-O2-N3: 108.0
- O2-N3-C4: 112.4
- N3-C4-C5: 126.0
- C4-C5-C6: 124.5
- C5-C6-B7: 128.6
- C6-B7-O8: 121.1
- C6-B7-O9: 121.8
- O8-B7-O9: 117.1

### CO/N=C\C=C\B(O)O

bond: length (Å)
- C1-O2: 1.420
- O2-N3: 1.390
- N3=C4: 1.285
- C4-C5: 1.453
- C5=C6: 1.345
- C6-B7: 1.561
- B7-O8: 1.366
- B7-O9: 1.359
- C1-H10: 1.086
- C1-H11: 1.088
- C1-H12: 1.088
- C4-H13: 1.083
- C5-H14: 1.083
- C6-H15: 1.086
- O8-H16: 0.957
- O9-H17: 0.959

angle: value (degrees)
- C1-O2-N3: 108.0
- O2-N3-C4: 112.0
- N3-C4-C5: 127.2
- C4-C5-C6: 122.2
- C5-C6-B7: 124.3
- C6-B7-O8: 124.2
- C6-B7-O9: 117.7
- O8-B7-O9: 118.1

### COC(=O)CC(=O)O/N=C/[N+](=O)[O-]

bond: length (Å)
- C1-O2: 1.436
- O2-C3: 1.331
- C3=O4: 1.203
- C3-C5: 1.510
- C5-C6: 1.504
- C6=O7: 1.188
- C6-O8: 1.393
- O8-N9: 1.381
- N9=C10: 1.264
- C10-N11: 1.462
- N11=O12: 1.224
- N11-O13: 1.215
- C1-H14: 1.083
- C1-H15: 1.087
- C1-H16: 1.086
- C5-H17: 1.087
- C5-H18: 1.088
- C10-H19: 1.080

angle: value (degrees)
- C1-O2-C3: 114.4
- O2-C3-O4: 125.0
- O2-C3-C5: 110.7
- O4-C3-C5: 124.3
- C3-C5-C6: 112.1
- C5-C6-O7: 126.3
- C5-C6-O8: 117.1
- O7-C6-O8: 116.6
- C6-O8-N9: 112.5
- O8-N9-C10: 110.3
- N9-C10-N11: 116.5
- C10-N11-O12: 114.2
- C10-N11-O13: 119.2
- O12-N11-O13: 126.6